## Calculated effects of one substituent (gas phase, 298.15 K, from a machine-learned potential, ±2 kJ/mol)

### Hydrolysis of the C(=O)-O bond with O

substituent	molecule	product	reaction enthalpy (kJ/mol)
formyl	O=CC(O)C(=O)OCCl	O=CC(O)C(=O)O + OCCl	-8
amino	NC(O)C(=O)OCCl	NC(O)C(=O)O + OCCl	-4
aminomethyl	NCC(O)C(=O)OCCl	NCC(O)C(=O)O + OCCl	-3
fluoro	O=C(OCCl)C(O)F	O=C(O)C(O)F + OCCl	1
trifluoromethyl	O=C(OCCl)C(O)C(F)(F)F	O=C(O)C(O)C(F)(F)F + OCCl	1
cyano	N#CC(O)C(=O)OCCl	N#CC(O)C(=O)O + OCCl	1
nitro	O=C(OCCl)C(O)[N+](=O)[O-]	O=C(O)C(O)[N+](=O)[O-] + OCCl	1
hydroxy	O=C(OCCl)C(O)O	O=C(O)C(O)O + OCCl	1
cyclopropyl	O=C(OCCl)C(O)C1CC1	O=C(O)C(O)C1CC1 + OCCl	2
bromo	O=C(OCCl)C(O)Br	O=C(O)C(O)Br + OCCl	2
hydroxymethyl	O=C(OCCl)C(O)CO	O=C(O)C(O)CO + OCCl	2
benzyl	O=C(OCCl)C(O)Cc1ccccc1	O=C(O)C(O)Cc1ccccc1 + OCCl	3

### Proton affinity

substituent	molecule	product	proton affinity (kJ/mol)
trifluoromethyl	NC(C=O)C(=O)OCC(F)(F)F	NC(C=O)C(=[OH+])OCC(F)(F)F	810
fluoro	NC(C=O)C(=O)OCF	NC(C=O)C(=[OH+])OCF	815
hydroxy	NC(C=O)C(=O)OCO	NC(C=O)C(=[OH+])OCO	848
methylthio	CSCOC(=O)C(N)C=O	CSCOC(=[OH+])C(N)C=O	862
methyl	CCOC(=O)C(N)C=O	CCOC(=[OH+])C(N)C=O	865
methoxy	COCOC(=O)C(N)C=O	COCOC(=[OH+])C(N)C=O	865
vinyl	C=CCOC(=O)C(N)C=O	C=CCOC(=[OH+])C(N)C=O	866
ethyl	CCCOC(=O)C(N)C=O	CCCOC(=[OH+])C(N)C=O	867
hydroxymethyl	NC(C=O)C(=O)OCCO	NC(C=O)C(=[OH+])OCCO	867
tert-butyl	CC(C)(C)COC(=O)C(N)C=O	CC(C)(C)COC(=[OH+])C(N)C=O	872
cyclopropyl	NC(C=O)C(=O)OCC1CC1	NC(C=O)C(=[OH+])OCC1CC1	872
phenyl	NC(C=O)C(=O)OCc1ccccc1	NC(C=O)C(=[OH+])OCc1ccccc1	874